# Conformers of C=CCC(=O)OOC(C)=O (calculated, isolated molecules, atoms numbered as in the SMILES, hydrogens last, ±0.1 kcal/mol)

conformer: shape | ΔE (kcal/mol)
- 1: C1-C2-C3-C4 129°; C2-C3-C4-O5 31°; C3-C4-O6-O7 -176°; C4-O6-O7-C8 78°; O6-O7-C8-C9 -178° | 0.00
- 2: C1-C2-C3-C4 -128°; C2-C3-C4-O5 -15°; C3-C4-O6-O7 177°; C4-O6-O7-C8 80°; O6-O7-C8-C9 -177° | 0.35
- 3: C1-C2-C3-C4 129°; C2-C3-C4-O5 28°; C3-C4-O6-O7 -176°; C4-O6-O7-C8 -81°; O6-O7-C8-C9 -179° | 0.46
- 4: C1-C2-C3-C4 5°; C2-C3-C4-O5 85°; C3-C4-O6-O7 -177°; C4-O6-O7-C8 -80°; O6-O7-C8-C9 177° | 0.55
- 5: C1-C2-C3-C4 -115°; C2-C3-C4-O5 109°; C3-C4-O6-O7 177°; C4-O6-O7-C8 80°; O6-O7-C8-C9 -176° | 0.66